## Effects of one substituent (calculated, isolated molecules, 298.15 K, machine-learned potential, ±0.6 kcal/mol)

### Bond dissociation enthalpy

substituent	molecule	product	bond dissociation enthalpy (kcal/mol)
dihydroxyboryl	CCC(O)(C#N)CB(O)O	CC[C](O)CB(O)O + [C]#N	113.7
H	CCC(C)(O)C#N	CC[C](C)O + [C]#N	113.9
4-cyanophenyl	CCC(O)(C#N)Cc1ccc(C#N)cc1	CC[C](O)Cc1ccc(C#N)cc1 + [C]#N	114.0
ethyl	CCCC(O)(C#N)CC	CCC[C](O)CC + [C]#N	114.2
trimethylsilyl	CCC(O)(C#N)C[Si](C)(C)C	CC[C](O)C[Si](C)(C)C + [C]#N	113.3

substituent	molecule	product	bond dissociation enthalpy (kcal/mol)
methoxymethyl	COCNC(=O)NCc1ccccc1	COCN[C]=O + [NH]Cc1ccccc1	95.1
benzyl	O=C(NCc1ccccc1)NCc1ccccc1	O=[C]NCc1ccccc1 + [NH]Cc1ccccc1	95.6
methoxycarbonyl	COC(=O)NC(=O)NCc1ccccc1	COC(=O)N[C]=O + [NH]Cc1ccccc1	102.8
4-fluorophenyl	O=C(NCc1ccccc1)Nc1ccc(F)cc1	O=[C]Nc1ccc(F)cc1 + [NH]Cc1ccccc1	94.5
H	NC(=O)NCc1ccccc1	N[C]=O + [NH]Cc1ccccc1	94.8

### Hydrolysis of the C(=O)-N bond with O

substituent	molecule	product	reaction enthalpy (kcal/mol)
cyano	CN(CC#N)C(=O)CF	CNCC#N + O=C(O)CF	4.0
bromo	CN(CBr)C(=O)CF	CNCBr + O=C(O)CF	2.6
cyclopropyl	CN(CC1CC1)C(=O)CF	CNCC1CC1 + O=C(O)CF	7.0
ethynyl	C#CCN(C)C(=O)CF	C#CCNC + O=C(O)CF	5.4
formyl	CN(CC=O)C(=O)CF	CNCC=O + O=C(O)CF	6.5